Bond dissociation enthalpies (computed, isolated molecules, 298.15 K, some bonds left out, ±0.5 kcal/mol)

O=CCCC(F)F

bond: radicals formed; bond dissociation enthalpy (kcal/mol)
C-C: [CH]=O (formyl radical) + [CH2]CC(F)F; 84.1
C-C: [CH2]C=O + [CH2]C(F)F; 85.7
C-C: [CH2]CC=O + F[CH]F; 96.1
C-F: O=CCC[CH]F + [F] (fluorine atom); 121.7
C-H: O=[C]CCC(F)F + [H] (hydrogen atom); 90.1
C-H: O=C[CH]CC(F)F + [H] (hydrogen atom); 92.1
C-H: O=CC[CH]C(F)F + [H] (hydrogen atom); 101.6
C-H: O=CCC[C](F)F + [H] (hydrogen atom); 101.7

NCc1nsc(F)n1

C-N: [NH2] (amino radical) + [CH2]c1nsc(F)n1; 75.7
C-C: [CH2]N + Fc1n[c]ns1; 99.8
C-F: NCc1n[c]sn1 + [F] (fluorine atom); 123.4
N-H: [NH]Cc1nsc(F)n1 + [H] (hydrogen atom); 101.4
C-H: N[CH]c1nsc(F)n1 + [H] (hydrogen atom); 77.7

O=C(O)C(NC1CCC1)C1CO1

C-O: O=[C]C(NC1CCC1)C1CO1 + [OH] (hydroxyl radical); 109.9
C-C: O=[C]O + [CH](NC1CCC1)C1CO1; 81.9
C-N: O=C(O)[CH]C1CO1 + [NH]C1CCC1; 77.2
C-N: [NH]C(C(=O)O)C1CO1 + [CH]1CCC1; 87.9
C-C: O=C(O)[CH]NC1CCC1 + [CH]1CO1; 76.8
C-H: O=C(O)[C](NC1CCC1)C1CO1 + [H] (hydrogen atom); 80.3
N-H: O=C(O)C([N]C1CCC1)C1CO1 + [H] (hydrogen atom); 99.5
C-H: O=C(O)C(N[C]1CCC1)C1CO1 + [H] (hydrogen atom); 95.0
C-H: O=C(O)C(NC1[CH]CC1)C1CO1 + [H] (hydrogen atom); 101.3
C-H: O=C(O)C(NC1C[CH]C1)C1CO1 + [H] (hydrogen atom); 100.7
C-H: O=C(O)C(NC1CCC1)[C]1CO1 + [H] (hydrogen atom); 104.8
C-H: O=C(O)C(NC1CCC1)C1[CH]O1 + [H] (hydrogen atom); 105.0

CN(C)N1CCN(C#N)CC1

C-N: [CH3] (methyl radical) + C[N]N1CCN(C#N)CC1; 65.0
N-N: C[N]C + N#CN1CC[N]CC1; 58.2
C-N: CN(C)N1CC[N]CC1 + [C]#N; 111.2
C-H: [CH2]N(C)N1CCN(C#N)CC1 + [H] (hydrogen atom); 93.0
C-H: CN(C)N1[CH]CN(C#N)CC1 + [H] (hydrogen atom); 93.3
C-H: CN(C)N1C[CH]N(C#N)CC1 + [H] (hydrogen atom); 96.0